**Conformers (computed, gas phase, atoms numbered as in the SMILES, hydrogens last, ±0.004 eV)**

CC(C)(C)[C@H](CF)c1ccccc1

conformer: shape | relative energy (eV)
1: C1-C2-C5-C6 -163°; C2-C5-C6-F7 -57°; C2-C5-C8-C9 -98° | 0.000
2: C1-C2-C5-C6 -66°; C2-C5-C6-F7 167°; C2-C5-C8-C9 -101° | 0.017

CC(C)(C)[C@H](c1ccccc1)c1ccc(Cl)cc1

1: C1-C2-C5-C6 68°; C2-C5-C6-C7 -69°; C2-C5-C12-C13 -108° | 0.000
2: C1-C2-C5-C6 -57°; C2-C5-C6-C7 -81°; C2-C5-C12-C13 -117° | 0.000